# Conformers (computed, gas phase, atoms numbered as in the SMILES, hydrogens last, ±0.004 eV)

## C#CC/C=C\c1cccc(C=O)c1

conformer: shape, energy above the lowest (eV)
1: C2-C3-C4-C5 -101°; C4-C5-C6-C7 -143°; C9-C10-C11-O12 1°, 0.000
2: C2-C3-C4-C5 103°; C4-C5-C6-C7 -40°; C9-C10-C11-O12 -180°, 0.009
3: C2-C3-C4-C5 103°; C4-C5-C6-C7 -41°; C9-C10-C11-O12 0°, 0.010
4: C2-C3-C4-C5 -141°; C4-C5-C6-C7 143°; C9-C10-C11-O12 -1°, 0.040

## Clc1ccc(/C=C\[C@H]2C[C@H]2Br)cc1

1: C4-C5-C6-C7 40°; C6-C7-C8-C9 167°, 0.000
2: C4-C5-C6-C7 -40°; C6-C7-C8-C9 128°, 0.000
3: C4-C5-C6-C7 -150°; C6-C7-C8-C9 53°, 0.039
4: C4-C5-C6-C7 -147°; C6-C7-C8-C9 50°, 0.039